Computed bond dissociation enthalpy by substituent (isolated molecules, 298.15 K, machine-learned potential, ±1.9 kJ/mol)

{"substituent": "chloromethyl", "molecule": "O=C(CO)C(O)CCl", "product": "[O]C(CCl)C(=O)CO + [H]", "bond_dissociation_enthalpy_kj_per_mol": 452.8}
{"substituent": "4-fluorophenyl", "molecule": "O=C(CO)C(O)c1ccc(F)cc1", "product": "[O]C(C(=O)CO)c1ccc(F)cc1 + [H]", "bond_dissociation_enthalpy_kj_per_mol": 449.1}
{"substituent": "ethyl", "molecule": "CCC(O)C(=O)CO", "product": "CCC([O])C(=O)CO + [H]", "bond_dissociation_enthalpy_kj_per_mol": 449.6}
{"substituent": "H", "molecule": "O=C(CO)CO", "product": "[O]CC(=O)CO + [H]", "bond_dissociation_enthalpy_kj_per_mol": 450.9}
{"substituent": "4-(trifluoromethyl)phenyl", "molecule": "O=C(CO)C(O)c1ccc(C(F)(F)F)cc1", "product": "[O]C(C(=O)CO)c1ccc(C(F)(F)F)cc1 + [H]", "bond_dissociation_enthalpy_kj_per_mol": 449.9}
{"substituent": "acetyl", "molecule": "CC(=O)C(O)C(=O)CO", "product": "CC(=O)C([O])C(=O)CO + [H]", "bond_dissociation_enthalpy_kj_per_mol": 458.0}
{"substituent": "carboxy", "molecule": "O=C(O)C(O)C(=O)CO", "product": "[O]C(C(=O)O)C(=O)CO + [H]", "bond_dissociation_enthalpy_kj_per_mol": 464.7}
{"substituent": "isopropenyl", "molecule": "C=C(C)C(O)C(=O)CO", "product": "C=C(C)C([O])C(=O)CO + [H]", "bond_dissociation_enthalpy_kj_per_mol": 453.6}
{"substituent": "trifluoromethoxy", "molecule": "O=C(CO)C(O)OC(F)(F)F", "product": "[O]C(OC(F)(F)F)C(=O)CO + [H]", "bond_dissociation_enthalpy_kj_per_mol": 448.8}
{"substituent": "4-methylphenyl", "molecule": "Cc1ccc(C(O)C(=O)CO)cc1", "product": "Cc1ccc(C([O])C(=O)CO)cc1 + [H]", "bond_dissociation_enthalpy_kj_per_mol": 449.0}
{"substituent": "2-thienyl", "molecule": "O=C(CO)C(O)c1cccs1", "product": "[O]C(C(=O)CO)c1cccs1 + [H]", "bond_dissociation_enthalpy_kj_per_mol": 449.6}
{"substituent": "dihydroxyboryl", "molecule": "O=C(CO)C(O)B(O)O", "product": "[O]C(B(O)O)C(=O)CO + [H]", "bond_dissociation_enthalpy_kj_per_mol": 434.7}
{"substituent": "trifluoromethyl", "molecule": "O=C(CO)C(O)C(F)(F)F", "product": "[O]C(C(=O)CO)C(F)(F)F + [H]", "bond_dissociation_enthalpy_kj_per_mol": 462.9}
{"substituent": "cyano", "molecule": "N#CC(O)C(=O)CO", "product": "N#CC([O])C(=O)CO + [H]", "bond_dissociation_enthalpy_kj_per_mol": 459.2}
{"substituent": "fluoromethyl", "molecule": "O=C(CO)C(O)CF", "product": "[O]C(CF)C(=O)CO + [H]", "bond_dissociation_enthalpy_kj_per_mol": 454.6}
{"substituent": "phenoxy", "molecule": "O=C(CO)C(O)Oc1ccccc1", "product": "[O]C(Oc1ccccc1)C(=O)CO + [H]", "bond_dissociation_enthalpy_kj_per_mol": 449.2}
{"substituent": "benzyl", "molecule": "O=C(CO)C(O)Cc1ccccc1", "product": "[O]C(Cc1ccccc1)C(=O)CO + [H]", "bond_dissociation_enthalpy_kj_per_mol": 446.6}

{"substituent": "methoxy", "molecule": "C#CC1=CC(OC)C1", "product": "C#CC1=CC(OC)[CH]1 + [H]", "bond_dissociation_enthalpy_kj_per_mol": 388.7}
{"substituent": "H", "molecule": "C#CC1=CCC1", "product": "C#CC1=CC[CH]1 + [H]", "bond_dissociation_enthalpy_kj_per_mol": 386.7}
{"substituent": "4-fluorophenyl", "molecule": "C#CC1=CC(c2ccc(F)cc2)C1", "product": "C#CC1=CC(c2ccc(F)cc2)[CH]1 + [H]", "bond_dissociation_enthalpy_kj_per_mol": 386.5}
{"substituent": "cyanomethyl", "molecule": "C#CC1=CC(CC#N)C1", "product": "C#CC1=CC(CC#N)[CH]1 + [H]", "bond_dissociation_enthalpy_kj_per_mol": 388.0}
{"substituent": "4-aminophenyl", "molecule": "C#CC1=CC(c2ccc(N)cc2)C1", "product": "C#CC1=CC(c2ccc(N)cc2)[CH]1 + [H]", "bond_dissociation_enthalpy_kj_per_mol": 386.2}
{"substituent": "carboxy", "molecule": "C#CC1=CC(C(=O)O)C1", "product": "C#CC1=CC(C(=O)O)[CH]1 + [H]", "bond_dissociation_enthalpy_kj_per_mol": 391.0}

{"substituent": "methoxy", "molecule": "COCNCC(=O)O", "product": "COC[NH] + [CH2]C(=O)O", "bond_dissociation_enthalpy_kj_per_mol": 337.0}
{"substituent": "chloro", "molecule": "O=C(O)CNCCl", "product": "[CH2]C(=O)O + [NH]CCl", "bond_dissociation_enthalpy_kj_per_mol": 345.3}
{"substituent": "amino", "molecule": "NCNCC(=O)O", "product": "[NH]CN + [CH2]C(=O)O", "bond_dissociation_enthalpy_kj_per_mol": 329.2}
{"substituent": "cyclopropyl", "molecule": "O=C(O)CNCC1CC1", "product": "[CH2]C(=O)O + [NH]CC1CC1", "bond_dissociation_enthalpy_kj_per_mol": 331.5}
{"substituent": "phenyl", "molecule": "O=C(O)CNCc1ccccc1", "product": "[CH2]C(=O)O + [NH]Cc1ccccc1", "bond_dissociation_enthalpy_kj_per_mol": 334.4}
{"substituent": "carboxy", "molecule": "O=C(O)CNCC(=O)O", "product": "[CH2]C(=O)O + [NH]CC(=O)O", "bond_dissociation_enthalpy_kj_per_mol": 325.5}
{"substituent": "acetamido", "molecule": "CC(=O)NCNCC(=O)O", "product": "CC(=O)NC[NH] + [CH2]C(=O)O", "bond_dissociation_enthalpy_kj_per_mol": 339.4}
{"substituent": "aminomethyl", "molecule": "NCCNCC(=O)O", "product": "[NH]CCN + [CH2]C(=O)O", "bond_dissociation_enthalpy_kj_per_mol": 333.2}
{"substituent": "benzyl", "molecule": "O=C(O)CNCCc1ccccc1", "product": "[CH2]C(=O)O + [NH]CCc1ccccc1", "bond_dissociation_enthalpy_kj_per_mol": 330.7}
{"substituent": "bromo", "molecule": "O=C(O)CNCBr", "product": "[CH2]C(=O)O + [NH]CBr", "bond_dissociation_enthalpy_kj_per_mol": 349.0}
{"substituent": "trifluoromethyl", "molecule": "O=C(O)CNCC(F)(F)F", "product": "[CH2]C(=O)O + [NH]CC(F)(F)F", "bond_dissociation_enthalpy_kj_per_mol": 334.6}
{"substituent": "formyl", "molecule": "O=CCNCC(=O)O", "product": "[NH]CC=O + [CH2]C(=O)O", "bond_dissociation_enthalpy_kj_per_mol": 327.1}
{"substituent": "tert-butyl", "molecule": "CC(C)(C)CNCC(=O)O", "product": "CC(C)(C)C[NH] + [CH2]C(=O)O", "bond_dissociation_enthalpy_kj_per_mol": 327.7}
{"substituent": "methoxycarbonyl", "molecule": "COC(=O)CNCC(=O)O", "product": "COC(=O)C[NH] + [CH2]C(=O)O", "bond_dissociation_enthalpy_kj_per_mol": 328.3}
{"substituent": "carbamoyl", "molecule": "NC(=O)CNCC(=O)O", "product": "[NH]CC(N)=O + [CH2]C(=O)O", "bond_dissociation_enthalpy_kj_per_mol": 328.3}
{"substituent": "methyl", "molecule": "CCNCC(=O)O", "product": "CC[NH] + [CH2]C(=O)O", "bond_dissociation_enthalpy_kj_per_mol": 330.1}
{"substituent": "acetoxy", "molecule": "CC(=O)OCNCC(=O)O", "product": "CC(=O)OC[NH] + [CH2]C(=O)O", "bond_dissociation_enthalpy_kj_per_mol": 342.2}
{"substituent": "isopropyl", "molecule": "CC(C)CNCC(=O)O", "product": "CC(C)C[NH] + [CH2]C(=O)O", "bond_dissociation_enthalpy_kj_per_mol": 328.3}
{"substituent": "methylthio", "molecule": "CSCNCC(=O)O", "product": "CSC[NH] + [CH2]C(=O)O", "bond_dissociation_enthalpy_kj_per_mol": 336.8}
{"substituent": "nitro", "molecule": "O=C(O)CNC[N+](=O)[O-]", "product": "[CH2]C(=O)O + [NH]C[N+](=O)[O-]", "bond_dissociation_enthalpy_kj_per_mol": 339.0}